# Computed tautomers (isolated molecules, 298.15 K, ±1.6 kJ/mol)

tautomer A	tautomer B	ΔH (A to B) (kJ/mol)	ΔG (A to B) (kJ/mol)
CCCCNC(C)=O	CCCCN=C(C)O	55	54
CCCCNC(C)=O	C=C(O)NCCCC	105	106
CN(C)CCCC(N)=O	CN(C)CCC=C(N)O	82	82
CN(C)CCCC(N)=O	CN(C)CCCC(=N)O	46	49